## Enthalpies of isomers, calculated (gas phase, 298.15 K)

### C12H12O3 (±0.2 kcal/mol)

| isomer | relative enthalpy (kcal/mol) |
| --- | --- |
| C=C[C@H]1COC(=O)[C@H]1Oc1ccccc1 | 0.0 |
| C=C[C@H]1COC(=O)[C@@H]1Oc1ccccc1 | 0.2 |

### C9H12F2 (±0.5 kcal/mol)

| isomer | relative enthalpy (kcal/mol) |
| --- | --- |
| FC(F)C=C(C1CC1)C1CC1 | 23.2 |
| C#C[C@@H]1CC[C@H](C(F)F)CC1 | 0.0 |
| C=C(C)[C@H]1C[C@H]1/C=C/C(F)F | 11.5 |
| CC#C[C@H]1CC[C@@H](C(F)F)C1 | 1.3 |

### C12H18N2O2Si (±0.7 kcal/mol)

| isomer | relative enthalpy (kcal/mol) |
| --- | --- |
| C/N=C(\C[Si](C)(C)C)c1ccc([N+](=O)[O-])cc1 | 100.5 |
| C[Si](C)(C)CC(=O)O/N=C/c1ccc(N)cc1 | 54.6 |
| C=Cc1cc(N)c(O[Si](C)(C)C)cc1C(N)=O | 0.0 |
| CO[C@H]1Cc2cc([Si](C)(C)C)nc(C(N)=O)c21 | 54.3 |

### C12H14O3 (±0.2 kcal/mol)

| isomer | relative enthalpy (kcal/mol) |
| --- | --- |
| CC#C[C@H](O)[C@H](O)COc1ccccc1 | 0.0 |
| CC#C[C@H](O)[C@@H](O)COc1ccccc1 | 0.9 |

### C17H19N3O3S (±0.3 kcal/mol)

| isomer | relative enthalpy (kcal/mol) |
| --- | --- |
| O=S(=O)(N[C@H]1CC[C@H]2C[C@H]2[C@H]1Oc1cccnc1)c1ccccn1 | 0.0 |
| O=S(=O)(N[C@H]1CC[C@H]2C[C@@H]2[C@H]1Oc1cccnc1)c1ccccn1 | 26.5 |
| O=S(=O)(N[C@H]1CC[C@H]2C[C@H]2[C@@H]1Oc1cccnc1)c1ccccn1 | 0.0 |

### C11H9BrN2 (±0.6 kcal/mol)

| isomer | relative enthalpy (kcal/mol) |
| --- | --- |
| Brc1ccc(Cc2ccccc2)nn1 | 0.0 |
| Brc1cccn1/C=C/c1cccnc1 | 1.4 |

### C12H12F2 (±0.2 kcal/mol)

| isomer | relative enthalpy (kcal/mol) |
| --- | --- |
| FC(F)/C=C(/c1ccccc1)C1CC1 | 1.1 |
| FC(F)/C=C(\c1ccccc1)C1CC1 | 0.0 |

### C13H18 (±0.6 kcal/mol)

| isomer | relative enthalpy (kcal/mol) |
| --- | --- |
| CC(C)[C@H](c1ccccc1)C1CC1 | 12.3 |
| C=Cc1cccc(CC(C)(C)C)c1 | 0.0 |